Calculated conformers of [SiH3][C@H]1COCO1 (isolated molecules, atoms numbered as in the SMILES, hydrogens last, ±0.4 kJ/mol)

| conformer | shape | ΔE (kJ/mol) |
| --- | --- | --- |
| 1 | differs in other angles | 0.00 |
| 2 | differs in other angles | 1.10 |